Relaxed molecules, calculated positions (Å). Atoms in the order of the SMILES, hydrogens last

## CC(=O)C/C=C\C(=O)C[S@@](C)=O

atom x y z
C1 0.607 -1.779 2.615
C2 0.793 -0.504 1.842
O3 0.051 0.443 1.965
C4 1.999 -0.481 0.909
C5 1.928 0.573 -0.149
C6 1.017 0.634 -1.132
C7 -0.074 -0.343 -1.292
O8 -0.205 -1.331 -0.586
C9 -1.094 -0.048 -2.362
S10 -2.060 1.475 -2.060
C11 -2.378 1.212 -0.312
O12 -1.132 2.625 -2.172
H13 -0.113 -1.630 3.414
H14 0.236 -2.535 1.921
H15 1.555 -2.134 3.016
H16 2.878 -0.327 1.539
H17 2.089 -1.473 0.466
H18 2.660 1.369 -0.104
H19 1.025 1.465 -1.822
H20 -1.801 -0.872 -2.435
H21 -0.626 0.140 -3.329
H22 -3.042 2.015 -0.003
H23 -2.865 0.248 -0.179
H24 -1.447 1.257 0.252

Double bonds: C2=O3, C5=C6, C7=O8, S10=O12

Angles: C1–C2–O3 122°, C1–C2–C4 115°, O3–C2–C4 122°, C2–C4–C5 114°, C4–C5–C6 126°, C5–C6–C7 124°, C6–C7–O8 124°, C6–C7–C9 117°, O8–C7–C9 120°, C7–C9–S10 114°, C9–S10–C11 98°, C9–S10–O12 108°, C11–S10–O12 107°

C5=C6 Z: C4 and C7 on the same side

## Nc1ccc([C@@H]2NC(=O)NC2=O)cc1

atom x y z
N1 2.424 -1.843 2.657
C2 1.697 -1.223 1.643
C3 0.609 -0.401 1.949
C4 -0.076 0.264 0.943
C5 0.313 0.136 -0.389
C6 -0.455 0.810 -1.497
N7 -1.016 2.100 -1.150
C8 -2.380 2.085 -1.067
O9 -3.116 2.953 -0.672
N10 -2.776 0.834 -1.555
C11 -1.718 0.017 -1.866
O12 -1.764 -1.094 -2.324
C13 1.398 -0.682 -0.693
C14 2.085 -1.353 0.307
H15 2.928 -2.665 2.368
H16 1.907 -2.005 3.505
H17 0.301 -0.285 2.979
H18 -0.919 0.890 1.205
H19 0.168 0.871 -2.391
H20 -0.506 2.790 -0.628
H21 -3.742 0.579 -1.657
H22 1.708 -0.799 -1.722
H23 2.931 -1.978 0.056

Double bonds: C8=O9, C11=O12
Aromatic bonds: C2:C3, C2:C14, C3:C4, C4:C5, C5:C13, C13:C14

Angles: N1–C2–C3 121°, N1–C2–C14 121°, C3–C2–C14 119°, C2–C3–C4 121°, C3–C4–C5 121°, C4–C5–C6 121°, C4–C5–C13 119°, C6–C5–C13 120°, C5–C6–N7 115°, C5–C6–C11 111°, N7–C6–C11 101°, C6–N7–C8 113°, N7–C8–O9 128°, N7–C8–N10 106°, O9–C8–N10 126°, C8–N10–C11 113°, C6–C11–N10 106°, C6–C11–O12 127°, N10–C11–O12 127°, C5–C13–C14 121°, C2–C14–C13 120°

## CC(C)[C@@H]1O[C@H]1[C@@H]1CO1

atom x y z
C1 0.336 1.516 1.728
C2 -0.615 0.389 1.341
C3 -2.051 0.705 1.738
C4 -0.530 0.142 -0.138
O5 -1.052 -1.106 -0.614
C6 0.357 -0.867 -0.709
C7 0.885 -0.740 -2.089
C8 1.811 -1.733 -2.628
O9 2.283 -0.460 -2.173
H10 1.365 1.276 1.460
H11 0.294 1.701 2.801
H12 0.061 2.442 1.219
H13 -0.305 -0.533 1.839
H14 -2.131 0.852 2.814
H15 -2.721 -0.104 1.449
H16 -2.390 1.620 1.248
H17 -0.796 0.988 -0.770
H18 0.968 -1.456 -0.031
H19 0.261 -0.178 -2.775
H20 2.099 -2.572 -2.009
H21 1.869 -1.884 -3.698

Angles: C1–C2–C3 112°, C1–C2–C4 110°, C3–C2–C4 110°, C2–C4–O5 117°, C2–C4–C6 122°, O5–C4–C6 59°, C4–O5–C6 61°, C4–C6–O5 59°, C4–C6–C7 121°, O5–C6–C7 115°, C6–C7–C8 121°, C6–C7–O9 115°, C8–C7–O9 59°, C7–C8–O9 59°, C7–O9–C8 61°